Enthalpies of homolysis of CCCSCOC, computed (gas phase, 298.15 K, from a machine-learned potential, ±0.4 kcal/mol)

bond: radicals formed | enthalpy of homolysis (kcal/mol)
C-C: methyl radical, [CH3] + [CH2]CSCOC | 88.5
C-C: ethyl radical, [CH2]C + [CH2]SCOC | 82.2
C-S: [CH2]CC + COC[S] | 74.2
C-S: CCC[S] + [CH2]OC | 71.5
C-O: [CH2]SCCC + methoxy radical, C[O] | 79.1
C-O: CCCSC[O] + methyl radical, [CH3] | 82.5
C-H: [CH2]CCSCOC + hydrogen atom, [H] | 101.5
C-H: C[CH]CSCOC + hydrogen atom, [H] | 97.2
C-H: CC[CH]SCOC + hydrogen atom, [H] | 93.8
C-H: CCCS[CH]OC + hydrogen atom, [H] | 92.9
C-H: [CH2]OCSCCC + hydrogen atom, [H] | 97.0